Calculated geometry (gas phase, Å, at the energy minimum)

18
C4H7F3O2S2
C 1.434 2.740 0.287
C -0.479 -0.580 -1.221
H -1.912 -3.096 -1.014
F 2.084 2.874 1.448
C 1.335 0.420 0.551
S -1.941 -0.863 -0.170
O -1.629 -0.311 1.170
O 1.655 1.547 -0.287
H -0.484 0.479 -1.475
F 1.852 3.681 -0.539
H -0.805 -2.872 0.391
H -0.609 -1.160 -2.134
H -2.572 -2.965 0.637
C -1.780 -2.641 -0.033
F 0.140 2.951 0.543
S 1.097 -1.016 -0.483
H 2.178 0.201 1.202
H 0.435 0.613 1.127
SMILES: C[S@@](=O)CSCOC(F)(F)F

25
C9H12O2S2
O 0.932 1.459 1.317
C 1.391 1.153 0.060
H 3.372 1.102 0.849
H -0.490 1.137 -1.016
S -2.302 -1.362 -0.174
C 2.554 0.599 -2.412
H -0.680 -2.525 1.123
H 0.548 0.663 -3.172
H -1.098 1.380 0.819
C -0.776 -1.483 0.814
S -0.706 -0.469 2.296
C 3.348 0.727 -1.276
H -3.332 -1.301 1.965
H 3.001 0.382 -3.371
C 2.772 1.003 -0.044
H 0.040 -1.245 0.135
H -0.654 1.850 2.473
O -2.590 0.083 -0.372
H -3.228 -2.976 1.314
C 1.179 0.755 -2.298
H -4.436 -1.837 0.662
C 0.584 1.035 -1.069
C -0.411 1.197 1.638
C -3.439 -1.933 1.085
H 4.420 0.608 -1.346
SMILES: C[S@@](=O)CSCOc1ccccc1

16
C3H7NO3S2
C -0.207 1.130 0.172
O -0.613 -1.078 1.599
H -3.121 1.037 0.241
H -2.433 -0.475 -0.458
O 3.585 -0.569 -1.523
N 2.772 -0.222 -0.685
H -3.369 -0.525 1.062
O 2.939 0.660 0.147
C 1.446 -0.917 -0.671
H 1.531 -1.765 -1.341
S -1.202 0.274 1.434
C -2.686 0.062 0.455
H 1.232 -1.216 0.351
H 0.723 1.427 0.653
H -0.749 2.021 -0.143
S 0.151 0.155 -1.294
SMILES: C[S@@](=O)CSC[N+](=O)[O-]